**(NaOH)4 clusters (machine-learned potential, ±0.5 kcal/mol), computed**

isomer,shape,neighbours per atom,relative energy (kcal/mol)
A,round,2.7,0
B,long,2.3,23
C,compact,2.3,25
D,compact,3.2,26
E,flattened,2.2,28
F,flattened,2.5,37

Isomer A (Å):
O 1.269 1.648 0.532
O -0.837 0.550 -1.727
H -1.258 0.748 -2.561
Na -1.073 -1.246 -0.436
H 1.854 2.364 0.769
Na 1.332 0.349 -1.275
O -1.355 -0.089 1.445
H 1.616 -2.358 -0.220
Na -0.928 1.694 0.181
Na 0.858 -0.239 1.637
H -2.020 -0.197 2.120
O 1.111 -1.553 -0.141

Neighbours:
H: 4 with 1 O
Na: 4 with 3 O
O: 4 with 1 H and 3 Na

Isomer B (Å):
O 0.933 0.510 1.441
O -0.841 -0.289 -1.353
H -1.119 0.319 -2.039
Na -0.566 -2.348 -1.962
H 1.205 -0.095 2.131
Na 1.247 -0.661 -0.442
O -1.217 2.928 1.246
H 1.981 -3.384 -1.107
Na -1.152 0.891 0.525
Na 0.682 2.580 2.021
H -1.851 3.634 1.150
O 1.338 -2.686 -1.194

Neighbours:
H: 4 with 1 O
Na: 2 with 2 O, 2 with 3 O
O: 2 with 1 H and 3 Na, 2 with 1 H and 2 Na

Isomer C (Å):
12
Na4H4O4
H      -2.466      0.871     -0.601
Na      1.943      2.092      0.261
H       0.627     -2.542      0.256
O      -0.076     -1.923      0.071
H       2.134      1.486     -2.480
O      -1.921      0.103     -0.439
Na     -0.462     -0.039      1.335
Na      0.132     -0.196     -1.435
H       1.001      1.792      2.893
O       1.680      1.267     -1.669
Na     -2.140     -1.995     -0.373
O       0.903      1.475      1.998

Neighbours:
H: 4 with 1 O
Na: 2 with 2 O, 2 with 3 O
O: 2 with 1 H and 3 Na, 2 with 1 H and 2 Na